Computed electron affinities of radicals (isolated molecules, 298.15 K, from a machine-learned potential, ±0.5 kcal/mol)

{"radical": "[NH]Cc1coc(Cc2ccccc2)n1", "anion": "[NH-]Cc1coc(Cc2ccccc2)n1", "electron_affinity_kcal_per_mol": 21.0}
{"radical": "[O]c1nc(Cl)cs1", "anion": "[O-]c1nc(Cl)cs1", "electron_affinity_kcal_per_mol": 68.1}